Electron affinities of radicals (calculated, gas phase, 298.15 K, from a machine-learned potential, ±0.02 eV):

radical	anion	electron affinity (eV)
CCC1CC[N]1	CCC1CC[N-]1	0.705
[NH]Cc1ccc(Cl)cc1	[NH-]Cc1ccc(Cl)cc1	1.235
CC(=O)NN1C=C[N]C=C1	CC(=O)NN1C=C[N-]C=C1	1.415
CC(=O)[N]N1C=CNC=C1	CC(=O)[N-]N1C=CNC=C1	1.527
[CH2]C(=O)NN1C=CNC=C1	[CH2-]C(=O)NN1C=CNC=C1	1.777
CC(=O)OC=C[C](F)C=O	CC(=O)OC=C[C-](F)C=O	1.996
[CH2]C(=O)OC=CC(F)C=O	[CH2-]C(=O)OC=CC(F)C=O	2.614
[O]P(=O)(O)OCC(O)c1ccc(F)cc1	O=P([O-])(O)OCC(O)c1ccc(F)cc1	4.886